Bonds broken and formed, computed (isolated molecules, 298.15 K, bond dissociation enthalpies in kJ/mol, ±3 kJ/mol):

CC(=O)OCC(=O)Nc1cccc(CN)c1 + ClCl -> CC(=O)OCC(=O)Nc1cccc(CN)c1Cl + Cl; broken C-H in CC(=O)OCC(=O)Nc1cccc(CN)c1 475.0, Cl-Cl in ClCl 242.0; formed C-Cl in CC(=O)OCC(=O)Nc1cccc(CN)c1Cl 410.4, H-Cl in Cl 431.1; ΔH 717.0 - 841.5 = -124.5 kJ/mol

CC(=O)OCC(=O)Nc1ccccc1 + ClCl -> Cl + CC(=O)OC(Cl)C(=O)Nc1ccccc1; broken H-C in CC(=O)OCC(=O)Nc1ccccc1 386.8, Cl-Cl in ClCl 242.0; formed H-Cl in Cl 431.1, C-Cl in CC(=O)OC(Cl)C(=O)Nc1ccccc1 308.8; ΔH 628.8 - 739.9 = -111.1 kJ/mol